Bond dissociation enthalpies (calculated, isolated molecules, 298.15 K, from a machine-learned potential, ±2 kJ/mol):

**CSCNC(=O)NC[N+](=O)[O-]**

bond	radicals formed	bond dissociation enthalpy (kJ/mol)
C-S	methyl radical, [CH3] + O=C(NC[S])NC[N+](=O)[O-]	317
C-S	C[S] + [CH2]NC(=O)NC[N+](=O)[O-]	290
C-N	[CH2]SC + [NH]C(=O)NC[N+](=O)[O-]	366
C-N	CSC[NH] + O=[C]NC[N+](=O)[O-]	414
C-N	CSCN[C]=O + [NH]C[N+](=O)[O-]	400
C-N	CSCNC([NH])=O + [CH2][N+](=O)[O-]	393
C-H	[CH2]SCNC(=O)NC[N+](=O)[O-] + hydrogen atom, [H]	398
C-H	CS[CH]NC(=O)NC[N+](=O)[O-] + hydrogen atom, [H]	384
N-H	CSC[N]C(=O)NC[N+](=O)[O-] + hydrogen atom, [H]	429
N-H	CSCNC(=O)[N]C[N+](=O)[O-] + hydrogen atom, [H]	451
C-H	CSCNC(=O)N[CH][N+](=O)[O-] + hydrogen atom, [H]	380
C-N	[CH2]NC(=O)NCSC + O=[N+][O-]	241

**CC#CC=C(C)B(O)O**

bond	radicals formed	bond dissociation enthalpy (kJ/mol)
C-C	methyl radical, [CH3] + [C]#CC=C(C)B(O)O	509
C-C	[C]#CC + [CH]=C(C)B(O)O	582
C-C	CC#CC=[C]B(O)O + methyl radical, [CH3]	418
C-B	C[C]=CC#CC + O[B]O	488
B-O	CC#CC=C(C)[B]O + hydroxyl radical, [OH]	636
C-H	[CH2]C#CC=C(C)B(O)O + hydrogen atom, [H]	372
C-H	CC#C[C]=C(C)B(O)O + hydrogen atom, [H]	420
C-H	[CH2]C(=CC#CC)B(O)O + hydrogen atom, [H]	353
O-H	CC#CC=C(C)B([O])O + hydrogen atom, [H]	498

**C=Cc1ccc(CN)s1**

bond	radicals formed	bond dissociation enthalpy (kJ/mol)
C-C	vinyl radical, [CH]=C + NCc1cc[c]s1	509
C-C	C=Cc1cc[c]s1 + [CH2]N	420
C-N	[CH2]c1ccc(C=C)s1 + amino radical, [NH2]	285
C-H	[CH]=Cc1ccc(CN)s1 + hydrogen atom, [H]	467
C-H	C=[C]c1ccc(CN)s1 + hydrogen atom, [H]	426
C-H	C=Cc1[c]cc(CN)s1 + hydrogen atom, [H]	483
C-H	C=Cc1c[c]c(CN)s1 + hydrogen atom, [H]	482
C-H	C=Cc1ccc([CH]N)s1 + hydrogen atom, [H]	324
N-H	C=Cc1ccc(C[NH])s1 + hydrogen atom, [H]	423